## Calculated conformers (isolated molecules, atoms numbered as in the SMILES, hydrogens last, machine-learned potential, ±0.4 kJ/mol)

### C=CCc1ccc(C2CC2)s1

conformer: shape, relative energy (kJ/mol)
- 1: C1-C2-C3-C4 120°; C2-C3-C4-C5 129°; C6-C7-C8-C9 -33°, 0.0
- 2: C1-C2-C3-C4 4°; C2-C3-C4-C5 -95°; C6-C7-C8-C9 105°, 0.6
- 3: C1-C2-C3-C4 -4°; C2-C3-C4-C5 99°; C6-C7-C8-C9 107°, 0.7
- 4: C1-C2-C3-C4 119°; C2-C3-C4-C5 -29°; C6-C7-C8-C9 -30°, 1.0
- 5: C1-C2-C3-C4 119°; C2-C3-C4-C5 -29°; C6-C7-C8-C9 30°, 1.0

### CC(=O)C/C=C/C=C/C=C\c1ccccc1

- 1: C1-C2-C4-C5 84°; C2-C4-C5-C6 -112°; C5-C6-C7-C8 -179°; C7-C8-C9-C10 177°; C9-C10-C11-C12 141°, 0.0
- 2: C1-C2-C4-C5 -84°; C2-C4-C5-C6 112°; C5-C6-C7-C8 179°; C7-C8-C9-C10 175°; C9-C10-C11-C12 142°, 0.1
- 3: C1-C2-C4-C5 167°; C2-C4-C5-C6 -132°; C5-C6-C7-C8 179°; C7-C8-C9-C10 -177°; C9-C10-C11-C12 -142°, 0.7
- 4: C1-C2-C4-C5 -52°; C2-C4-C5-C6 -111°; C5-C6-C7-C8 180°; C7-C8-C9-C10 -176°; C9-C10-C11-C12 40°, 2.3

### CC(=O)NCOC(=O)O

- 1: C1-C2-N4-C5 -174°; C2-N4-C5-O6 86°; N4-C5-O6-C7 178°; C5-O6-C7-O8 -1°; O6-C7-O9-H16 -180°, 0.0
- 2: C1-C2-N4-C5 174°; C2-N4-C5-O6 -87°; N4-C5-O6-C7 179°; C5-O6-C7-O8 2°; O6-C7-O9-H16 180°, 0.1
- 3: C1-C2-N4-C5 13°; C2-N4-C5-O6 76°; N4-C5-O6-C7 180°; C5-O6-C7-O8 0°; O6-C7-O9-H16 180°, 4.5
- 4: C1-C2-N4-C5 -175°; C2-N4-C5-O6 86°; N4-C5-O6-C7 176°; C5-O6-C7-O8 -2°; O6-C7-O9-H16 -2°, 6.0
- 5: C1-C2-N4-C5 13°; C2-N4-C5-O6 77°; N4-C5-O6-C7 180°; C5-O6-C7-O8 0°; O6-C7-O9-H16 0°, 10.5

### C(=N/[C@@H]1CCC[C@H]2NC[C@H]3CCC[C@@]32C1)/N1CCCCC1

- 1: C1-N2-C3-C4 -115°; N2-C1-N16-C17 -165°, 0.0
- 2: C1-N2-C3-C4 -132°; N2-C1-N16-C17 -46°, 8.5
- 3: C1-N2-C3-C4 -134°; N2-C1-N16-C17 -6°, 12.9
- 4: C1-N2-C3-C4 -88°; N2-C1-N16-C17 142°, 17.8
- 5: C1-N2-C3-C4 -162°; N2-C1-N16-C17 25°, 26.3